# Computed bond lengths and angles (isolated molecules, atoms numbered as in the SMILES, hydrogens last)

## FC(F)(F)OCO/C=C\c1ccco1

bond: length (Å)
- F1-C2: 1.319
- C2-F3: 1.338
- C2-F4: 1.330
- C2-O5: 1.348
- O5-C6: 1.424
- C6-O7: 1.387
- O7-C8: 1.370
- C8=C9: 1.335
- C9-C10: 1.441
- C10:C11: 1.365
- C11:C12: 1.428
- C12:C13: 1.356
- C13:O14: 1.357
- O14:C10: 1.368
- C6-H15: 1.088
- C6-H16: 1.085
- C8-H17: 1.082
- C9-H18: 1.079
- C11-H19: 1.074
- C12-H20: 1.075
- C13-H21: 1.074

angle: value (degrees)
- F1-C2-F3: 108.4
- F1-C2-F4: 108.7
- F1-C2-O5: 107.9
- F3-C2-F4: 106.9
- F3-C2-O5: 111.9
- F4-C2-O5: 113.0
- C2-O5-C6: 116.2
- O5-C6-O7: 112.4
- C6-O7-C8: 114.5
- O7-C8-C9: 121.4
- C8-C9-C10: 125.7
- C9-C10-C11: 135.1
- C9-C10-O14: 115.1
- C11-C10-O14: 109.8

## CC[C@H](O)[C@H]1SCCCC[C@@H]1Nc1nccc(O)n1

bond: length (Å)
- C1-C2: 1.521
- C2-C3: 1.518
- C3-O4: 1.415
- C3-C5: 1.537
- C5-S6: 1.819
- S6-C7: 1.808
- C7-C8: 1.526
- C8-C9: 1.525
- C9-C10: 1.532
- C10-C11: 1.534
- C11-N12: 1.460
- N12-C13: 1.353
- C13:N14: 1.337
- N14:C15: 1.342
- C15:C16: 1.374
- C16:C17: 1.399
- C17-O18: 1.339
- C17:N19: 1.315
- C11-C5: 1.539
- N19:C13: 1.350
- C1-H20: 1.089
- C1-H21: 1.088
- C1-H22: 1.091
- C2-H23: 1.093
- C2-H24: 1.089
- C3-H25: 1.097
- O4-H26: 0.970
- C5-H27: 1.096
- C7-H28: 1.089
- C7-H29: 1.091
- C8-H30: 1.094
- C8-H31: 1.091
- C9-H32: 1.090
- C9-H33: 1.091
- C10-H34: 1.096
- C10-H35: 1.091
- C11-H36: 1.090
- N12-H37: 1.006
- C15-H38: 1.082
- C16-H39: 1.077
- O18-H40: 0.965

angle: value (degrees)
- C1-C2-C3: 111.6
- C2-C3-O4: 108.1
- C2-C3-C5: 113.5
- O4-C3-C5: 111.2
- C3-C5-S6: 108.7
- C3-C5-C11: 111.7
- S6-C5-C11: 113.0
- C5-S6-C7: 99.4
- S6-C7-C8: 114.4
- C7-C8-C9: 114.4
- C8-C9-C10: 115.4
- C9-C10-C11: 115.6
- C10-C11-N12: 107.1
- C10-C11-C5: 115.6

## CC[C@H](O)[C@@H]1SCCCC[C@@H]1Nc1nccc(O)n1

bond: length (Å)
- C1-C2: 1.522
- C2-C3: 1.523
- C3-O4: 1.421
- C3-C5: 1.536
- C5-S6: 1.825
- S6-C7: 1.811
- C7-C8: 1.529
- C8-C9: 1.529
- C9-C10: 1.532
- C10-C11: 1.541
- C11-N12: 1.447
- N12-C13: 1.354
- C13:N14: 1.336
- N14:C15: 1.339
- C15:C16: 1.378
- C16:C17: 1.397
- C17-O18: 1.341
- C17:N19: 1.316
- C11-C5: 1.527
- N19:C13: 1.350
- C1-H20: 1.091
- C1-H21: 1.089
- C1-H22: 1.087
- C2-H23: 1.089
- C2-H24: 1.095
- C3-H25: 1.094
- O4-H26: 0.964
- C5-H27: 1.092
- C7-H28: 1.089
- C7-H29: 1.090
- C8-H30: 1.093
- C8-H31: 1.091
- C9-H32: 1.091
- C9-H33: 1.091
- C10-H34: 1.094
- C10-H35: 1.090
- C11-H36: 1.092
- N12-H37: 1.007
- C15-H38: 1.082
- C16-H39: 1.077
- O18-H40: 0.965

angle: value (degrees)
- C1-C2-C3: 111.8
- C2-C3-O4: 110.9
- C2-C3-C5: 116.3
- O4-C3-C5: 108.6
- C3-C5-S6: 109.6
- C3-C5-C11: 116.3
- S6-C5-C11: 113.6
- C5-S6-C7: 98.3
- S6-C7-C8: 115.9
- C7-C8-C9: 116.7
- C8-C9-C10: 117.1
- C9-C10-C11: 115.5
- C10-C11-N12: 111.7
- C10-C11-C5: 113.2

## COC(=O)c1cc(N(C)C)ccc1S

bond: length (Å)
- C1-O2: 1.431
- O2-C3: 1.343
- C3=O4: 1.212
- C3-C5: 1.485
- C5:C6: 1.404
- C6:C7: 1.394
- C7-N8: 1.394
- N8-C9: 1.448
- N8-C10: 1.450
- C7:C11: 1.406
- C11:C12: 1.379
- C12:C13: 1.400
- C13-S14: 1.759
- C13:C5: 1.404
- C1-H15: 1.084
- C1-H16: 1.087
- C1-H17: 1.087
- C6-H18: 1.076
- C9-H19: 1.097
- C9-H20: 1.088
- C9-H21: 1.086
- C10-H22: 1.088
- C10-H23: 1.086
- C10-H24: 1.097
- C11-H25: 1.079
- C12-H26: 1.082
- S14-H27: 1.338

angle: value (degrees)
- C1-O2-C3: 114.3
- O2-C3-O4: 121.2
- O2-C3-C5: 112.6
- O4-C3-C5: 126.2
- C3-C5-C6: 117.6
- C3-C5-C13: 122.5
- C6-C5-C13: 119.9
- C5-C6-C7: 122.5
- C6-C7-N8: 121.7
- C6-C7-C11: 116.9
- N8-C7-C11: 121.4
- C7-N8-C9: 116.9
- C7-N8-C10: 117.0
- C9-N8-C10: 114.8

## CP(C)/N=C/C=C/C(N)=O

bond: length (Å)
- C1-P2: 1.829
- P2-C3: 1.830
- P2-N4: 1.749
- N4=C5: 1.277
- C5-C6: 1.458
- C6=C7: 1.338
- C7-C8: 1.489
- C8-N9: 1.360
- C8=O10: 1.216
- C1-H11: 1.090
- C1-H12: 1.090
- C1-H13: 1.089
- C3-H14: 1.090
- C3-H15: 1.090
- C3-H16: 1.088
- C5-H17: 1.097
- C6-H18: 1.082
- C7-H19: 1.085
- N9-H20: 1.001
- N9-H21: 1.003

angle: value (degrees)
- C1-P2-C3: 98.6
- C1-P2-N4: 97.2
- C3-P2-N4: 97.1
- P2-N4-C5: 116.2
- N4-C5-C6: 121.2
- C5-C6-C7: 121.6
- C6-C7-C8: 120.8
- C7-C8-N9: 114.4
- C7-C8-O10: 123.0
- N9-C8-O10: 122.6